Relaxed molecules: calculated positions (Å); atoms in the order of the SMILES, hydrogens last

CON1C(=O)CC(=O)NC1=O

Angles: C1–O2–N3 110°, O2–N3–C4 117°, O2–N3–C10 116°, C4–N3–C10 127°, N3–C4–O5 122°, N3–C4–C6 115°, O5–C4–C6 123°, C4–C6–C7 118°, C6–C7–O8 123°, C6–C7–N9 116°, O8–C7–N9 121°, C7–N9–C10 128°, N3–C10–N9 115°, N3–C10–O11 123°, N9–C10–O11 122°

C1: at (-1.508, -1.687, 1.426)
O2: at (-1.338, -1.484, 0.018)
N3: at (-0.460, -0.459, -0.212)
C4: at (0.886, -0.791, -0.326)
O5: at (1.288, -1.902, -0.104)
C6: at (1.786, 0.328, -0.784)
C7: at (1.229, 1.726, -0.785)
O8: at (1.911, 2.703, -0.973)
N9: at (-0.130, 1.829, -0.577)
C10: at (-1.027, 0.814, -0.284)
O11: at (-2.193, 1.021, -0.089)
H12: at (-1.926, -0.792, 1.884)
H13: at (-2.212, -2.508, 1.505)
H14: at (-0.558, -1.963, 1.881)
H15: at (2.089, 0.097, -1.807)
H16: at (2.692, 0.313, -0.183)
H17: at (-0.529, 2.755, -0.591)

C=C/C=C\C=C\C(C)C

Angles: C1–C2–C3 123°, C2–C3–C4 126°, C3–C4–C5 126°, C4–C5–C6 123°, C5–C6–C7 125°, C6–C7–C8 111°, C6–C7–C9 111°, C8–C7–C9 110°

C3=C4 Z: C2 and C5 on the same side
C5=C6 E: C4 and C7 on opposite sides

C1: at (1.353, -1.077, -4.387)
C2: at (0.994, -0.758, -3.136)
C3: at (1.774, -1.130, -1.972)
C4: at (1.464, -0.865, -0.685)
C5: at (0.288, -0.159, -0.215)
C6: at (0.036, 0.054, 1.086)
C7: at (-1.164, 0.773, 1.620)
C8: at (-1.991, -0.153, 2.510)
C9: at (-0.740, 2.018, 2.399)
H10: at (0.752, -0.791, -5.237)
H11: at (2.259, -1.636, -4.580)
H12: at (0.079, -0.201, -2.982)
H13: at (2.690, -1.674, -2.173)
H14: at (2.146, -1.209, 0.083)
H15: at (-0.421, 0.209, -0.947)
H16: at (0.743, -0.316, 1.825)
H17: at (-1.778, 1.084, 0.770)
H18: at (-1.397, -0.492, 3.360)
H19: at (-2.326, -1.032, 1.961)
H20: at (-2.865, 0.368, 2.900)
H21: at (-1.610, 2.535, 2.802)
H22: at (-0.188, 2.711, 1.766)
H23: at (-0.096, 1.740, 3.235)

CCCC=O

Angles: C1–C2–C3 112°, C2–C3–C4 114°, C3–C4–O5 125°

C1: at (-0.100, 1.756, -0.357)
C2: at (-0.588, 0.332, -0.141)
C3: at (0.552, -0.612, 0.191)
C4: at (0.132, -2.035, 0.417)
O5: at (-1.007, -2.429, 0.359)
H6: at (-0.924, 2.425, -0.599)
H7: at (0.392, 2.141, 0.538)
H8: at (0.620, 1.803, -1.175)
H9: at (-1.103, -0.032, -1.030)
H10: at (-1.322, 0.300, 0.664)
H11: at (1.306, -0.621, -0.604)
H12: at (1.089, -0.287, 1.088)
H13: at (0.952, -2.740, 0.651)

O=C(CCO)Oc1ccccc1

Angles: O1–C2–C3 125°, O1–C2–O6 124°, C3–C2–O6 111°, C2–C3–C4 112°, C3–C4–O5 112°, C2–O6–C7 117°, O6–C7–C8 118°, O6–C7–C12 120°, C8–C7–C12 122°, C7–C8–C9 119°, C8–C9–C10 120°, C9–C10–C11 120°, C10–C11–C12 120°, C7–C12–C11 119°

O1: at (-0.671, 1.220, -0.559)
C2: at (-0.928, 0.064, -0.770)
C3: at (-1.972, -0.435, -1.729)
C4: at (-2.842, 0.698, -2.245)
O5: at (-2.102, 1.641, -2.991)
O6: at (-0.293, -0.967, -0.164)
C7: at (0.744, -0.635, 0.712)
C8: at (0.519, -0.756, 2.072)
C9: at (1.562, -0.489, 2.952)
C10: at (2.807, -0.106, 2.465)
C11: at (3.011, 0.012, 1.094)
C12: at (1.976, -0.255, 0.206)
H13: at (-1.453, -0.919, -2.559)
H14: at (-2.566, -1.201, -1.231)
H15: at (-3.598, 0.296, -2.916)
H16: at (-3.355, 1.179, -1.407)
H17: at (-1.484, 2.042, -2.373)
H18: at (-0.456, -1.055, 2.428)
H19: at (1.400, -0.579, 4.016)
H20: at (3.616, 0.100, 3.151)
H21: at (3.976, 0.312, 0.712)
H22: at (2.113, -0.167, -0.861)

c1ccc([C@@H]2O[C@H]2c2ccccc2)cc1

Angles: C2–C1–C15 120°, C1–C2–C3 120°, C2–C3–C4 120°, C3–C4–C5 121°, C3–C4–C14 119°, C5–C4–C14 120°, C4–C5–O6 117°, C4–C5–C7 122°, O6–C5–C7 59°, C5–O6–C7 62°, C5–C7–O6 59°, C5–C7–C8 122°, O6–C7–C8 117°, C7–C8–C9 120°, C7–C8–C13 121°, C9–C8–C13 120°, C8–C9–C10 120°, C9–C10–C11 120°, C10–C11–C12 120°, C11–C12–C13 120°, C8–C13–C12 120°, C4–C14–C15 120°, C1–C15–C14 120°

C1: at (4.035, -1.712, -1.467)
C2: at (3.417, -0.689, -2.179)
C3: at (2.097, -0.350, -1.911)
C4: at (1.384, -1.033, -0.927)
C5: at (-0.018, -0.667, -0.615)
O6: at (-0.721, 0.101, -1.592)
C7: at (-0.420, 0.728, -0.346)
C8: at (-1.562, 1.060, 0.538)
C9: at (-1.394, 1.986, 1.565)
C10: at (-2.447, 2.284, 2.422)
C11: at (-3.679, 1.662, 2.251)
C12: at (-3.854, 0.746, 1.218)
C13: at (-2.800, 0.443, 0.365)
C14: at (2.004, -2.063, -0.222)
C15: at (3.326, -2.399, -0.487)
H16: at (5.061, -1.979, -1.681)
H17: at (3.961, -0.163, -2.950)
H18: at (1.601, 0.429, -2.474)
H19: at (-0.618, -1.440, -0.145)
H20: at (0.368, 1.473, -0.405)
H21: at (-0.436, 2.476, 1.691)
H22: at (-2.307, 3.003, 3.217)
H23: at (-4.501, 1.898, 2.912)
H24: at (-4.814, 0.270, 1.075)
H25: at (-2.933, -0.255, -0.451)
H26: at (1.448, -2.604, 0.534)
H27: at (3.798, -3.200, 0.063)

O=C(/C=C(\O)c1ccncc1)Cc1ccccc1

Angles: O1–C2–C3 122°, O1–C2–C12 119°, C3–C2–C12 119°, C2–C3–C4 120°, C3–C4–O5 122°, C3–C4–C6 124°, O5–C4–C6 114°, C4–C6–C7 122°, C4–C6–C11 120°, C7–C6–C11 118°, C6–C7–C8 119°, C7–C8–N9 124°, C8–N9–C10 117°, N9–C10–C11 124°, C6–C11–C10 119°, C2–C12–C13 114°, C12–C13–C14 120°, C12–C13–C18 121°, C14–C13–C18 119°, C13–C14–C15 121°, C14–C15–C16 120°, C15–C16–C17 120°, C16–C17–C18 120°, C13–C18–C17 121°

C3=C4 Z: C2 and O5 on the same side

O1: at (3.017, -1.155, 0.285)
C2: at (1.783, -1.205, 0.388)
C3: at (0.973, -0.013, 0.466)
C4: at (1.556, 1.219, 0.438)
O5: at (2.869, 1.377, 0.344)
C6: at (0.804, 2.484, 0.524)
C7: at (-0.572, 2.548, 0.311)
C8: at (-1.208, 3.776, 0.416)
N9: at (-0.582, 4.919, 0.710)
C10: at (0.737, 4.847, 0.906)
C11: at (1.470, 3.671, 0.822)
C12: at (1.105, -2.560, 0.471)
C13: at (-0.226, -2.623, -0.224)
C14: at (-0.281, -2.633, -1.619)
C15: at (-1.503, -2.656, -2.280)
C16: at (-2.689, -2.667, -1.552)
C17: at (-2.645, -2.657, -0.163)
C18: at (-1.419, -2.636, 0.495)
H19: at (-0.095, -0.106, 0.556)
H20: at (3.248, 0.458, 0.304)
H21: at (-1.144, 1.670, 0.050)
H22: at (-2.275, 3.849, 0.249)
H23: at (1.233, 5.779, 1.141)
H24: at (2.536, 3.671, 0.987)
H25: at (0.984, -2.784, 1.534)
H26: at (1.805, -3.287, 0.063)
H27: at (0.640, -2.624, -2.188)
H28: at (-1.530, -2.666, -3.360)
H29: at (-3.641, -2.688, -2.064)
H30: at (-3.562, -2.672, 0.409)
H31: at (-1.388, -2.632, 1.577)